Computed conformers (isolated molecules, atoms numbered as in the SMILES, hydrogens last, machine-learned potential, ±0.004 eV):

CS(=O)(=O)c1ccnc(S)c1

| conformer | shape | ΔE (eV) |
| --- | --- | --- |
| 1 | C1-S2-C5-C6 -88°; N8-C9-S10-H17 1° | 0.000 |
| 2 | C1-S2-C5-C6 86°; N8-C9-S10-H17 178° | 0.033 |

C=C(C)CC(=O)/C=C(/O)B(O)O

| conformer | shape | ΔE (eV) |
| --- | --- | --- |
| 1 | C1-C2-C4-C5 -12°; C2-C4-C5-O6 104°; C4-C5-C7-C8 179°; C7-C8-O9-H21 180°; C7-C8-B10-O11 -180°; hydrogen bond O9-H···O11 2.02 Å; hydrogen bond O12-H···O6 1.63 Å | 0.000 |
| 2 | C1-C2-C4-C5 110°; C2-C4-C5-O6 -89°; C4-C5-C7-C8 -174°; C7-C8-O9-H21 -1°; C7-C8-B10-O11 95° | 0.452 |

C=C(C)CC(=O)/C=C(\O)B(O)O

| conformer | shape | ΔE (eV) |
| --- | --- | --- |
| 1 | C1-C2-C4-C5 -114°; C2-C4-C5-O6 -115°; C4-C5-C7-C8 180°; C7-C8-O9-H21 0°; C7-C8-B10-O11 0°; hydrogen bond O9-H···O6 1.69 Å | 0.000 |
| 2 | C1-C2-C4-C5 118°; C2-C4-C5-O6 125°; C4-C5-C7-C8 -179°; C7-C8-O9-H21 0°; C7-C8-B10-O11 3°; hydrogen bond O9-H···O6 1.68 Å | 0.116 |
| 3 | C1-C2-C4-C5 108°; C2-C4-C5-O6 -87°; C4-C5-C7-C8 -178°; C7-C8-O9-H21 0°; C7-C8-B10-O11 -179°; hydrogen bond O9-H···O6 1.66 Å | 0.183 |
| 4 | C1-C2-C4-C5 -112°; C2-C4-C5-O6 3°; C4-C5-C7-C8 0°; C7-C8-O9-H21 180°; C7-C8-B10-O11 0°; hydrogen bond O9-H···O12 2.14 Å | 0.576 |

COc1ccc(C[P@H]C=O)cc1

| conformer | shape | ΔE (eV) |
| --- | --- | --- |
| 1 | C1-O2-C3-C4 -178°; C5-C6-C7-P8 82°; C6-C7-P8-C9 66°; C7-P8-C9-O10 34° | 0.000 |
| 2 | C1-O2-C3-C4 179°; C5-C6-C7-P8 -95°; C6-C7-P8-C9 67°; C7-P8-C9-O10 33° | 0.008 |
| 3 | C1-O2-C3-C4 0°; C5-C6-C7-P8 -95°; C6-C7-P8-C9 161°; C7-P8-C9-O10 29° | 0.041 |
| 4 | C1-O2-C3-C4 -179°; C5-C6-C7-P8 82°; C6-C7-P8-C9 57°; C7-P8-C9-O10 -140° | 0.092 |
| 5 | C1-O2-C3-C4 179°; C5-C6-C7-P8 -92°; C6-C7-P8-C9 164°; C7-P8-C9-O10 -141° | 0.121 |